Computed vibrations (gas phase, harmonic)

NC[C@H]1C[C@H](C(F)(F)F)[C@@H]2CCCC[C@H]12, C11H18F3N

Frequencies (harmonic, cm-1): 33, 67, 80, 118, 134, 159, 186, 202, 237, 244, 285, 303, 320, 357, 407, 433, 485, 512, 541, 559, 589, 655, 688, 717, 769, 789, 831, 859, 872, 895, 896, 941, 969, 980, 1001, 1023, 1033, 1053, 1075, 1083, 1108, 1115, 1128, 1133, 1149, 1158, 1172, 1206, 1232, 1239, 1265, 1273, 1292, 1304, 1306, 1314, 1328, 1331, 1341, 1348, 1357, 1372, 1379, 1382, 1396, 1411, 1427, 1430, 1491, 1497, 1506, 1510, 1517, 1519, 1659, 2982, 3014, 3023, 3031, 3036, 3040, 3044, 3048, 3052, 3059, 3063, 3074, 3082, 3091, 3105, 3110, 3501, 3589
Zero-point energy: 180.0 kcal/mol
Entropy at 298.15 K (vibrations below 60 cm^-1 counted as 60): 491.7 J/(mol K)
Rotational constants (GHz): 0.762, 0.480, 0.330

NC[C@H]1C[C@@H](C(F)(F)F)CS[C@]1(Cl)S(N)(=O)=O, C7H12ClF3N2O2S2

Frequencies (harmonic, cm-1): 40, 51, 63, 120, 130, 149, 155, 176, 208, 216, 223, 255, 269, 279, 309, 313, 340, 341, 369, 402, 418, 433, 477, 508, 516, 526, 540, 570, 587, 607, 694, 768, 785, 803, 820, 851, 874, 896, 920, 937, 962, 1024, 1045, 1064, 1114, 1118, 1141, 1153, 1165, 1172, 1203, 1216, 1228, 1279, 1282, 1304, 1320, 1328, 1358, 1385, 1399, 1420, 1421, 1446, 1475, 1500, 1521, 1592, 1652, 3013, 3043, 3056, 3058, 3068, 3080, 3104, 3123, 3285, 3495, 3584, 3611
Zero-point energy: 134.0 kcal/mol
Entropy at 298.15 K (vibrations below 60 cm^-1 counted as 60): 548.0 J/(mol K)
Rotational constants (GHz): 0.679, 0.222, 0.203

NC[C@H]1C[C@@H](C(F)(F)F)CS[C@@]1(Cl)S(N)(=O)=O, C7H12ClF3N2O2S2

Frequencies (harmonic, cm-1): 48, 53, 77, 105, 128, 159, 163, 181, 188, 214, 227, 234, 241, 288, 297, 298, 317, 323, 355, 389, 406, 427, 450, 464, 476, 521, 528, 569, 590, 590, 671, 695, 777, 817, 825, 853, 874, 886, 902, 907, 931, 1009, 1050, 1077, 1091, 1096, 1144, 1148, 1163, 1174, 1197, 1215, 1231, 1262, 1284, 1294, 1320, 1354, 1360, 1386, 1403, 1408, 1423, 1445, 1475, 1500, 1513, 1601, 1674, 3014, 3048, 3058, 3063, 3074, 3077, 3115, 3139, 3510, 3530, 3592, 3644
Zero-point energy: 133.8 kcal/mol
Entropy at 298.15 K (vibrations below 60 cm^-1 counted as 60): 552.6 J/(mol K)
Rotational constants (GHz): 0.601, 0.240, 0.225

NC[C@H]1C[C@H](/C=C/c2ccccc2)CCC[C@H]([N+](=O)[O-])[C@@H]1NO, C17H25N3O3

Frequencies (harmonic, cm-1): 18, 22, 35, 42, 66, 82, 89, 112, 118, 132, 158, 191, 199, 210, 212, 249, 266, 273, 282, 300, 317, 342, 362, 386, 397, 409, 425, 445, 464, 497, 507, 521, 582, 618, 627, 634, 657, 704, 735, 754, 760, 773, 840, 848, 852, 856, 863, 870, 892, 916, 919, 930, 934, 952, 960, 987, 992, 996, 1007, 1016, 1029, 1047, 1050, 1060, 1090, 1100, 1102, 1106, 1128, 1132, 1156, 1173, 1181, 1201, 1215, 1228, 1234, 1243, 1253, 1290, 1297, 1309, 1313, 1330, 1335, 1342, 1346, 1358, 1360, 1365, 1366, 1374, 1381, 1394, 1398, 1413, 1421, 1428, 1431, 1439, 1483, 1490, 1495, 1507, 1508, 1512, 1516, 1532, 1603, 1625, 1650, 1678, 1701, 2966, 2979, 2996, 3024, 3034, 3043, 3046, 3057, 3077, 3078, 3098, 3107, 3122, 3124, 3141, 3161, 3167, 3180, 3190, 3198, 3209, 3471, 3497, 3586, 3791
Zero-point energy: 259.7 kcal/mol
Entropy at 298.15 K (vibrations below 60 cm^-1 counted as 60): 644.7 J/(mol K)
Rotational constants (GHz): 0.489, 0.133, 0.131

NC[C@H]1C[C@@H](C[C@H](O)C(F)F)CCCO1, C10H19F2NO2

Frequencies (harmonic, cm-1): 36, 40, 61, 100, 106, 129, 152, 174, 216, 232, 249, 268, 298, 313, 330, 356, 374, 391, 412, 443, 472, 500, 570, 591, 600, 622, 774, 819, 847, 857, 888, 910, 929, 957, 1017, 1036, 1055, 1060, 1076, 1087, 1096, 1105, 1120, 1132, 1143, 1155, 1172, 1184, 1199, 1228, 1231, 1254, 1272, 1286, 1299, 1320, 1326, 1343, 1345, 1360, 1378, 1382, 1386, 1400, 1405, 1414, 1422, 1431, 1443, 1459, 1472, 1488, 1497, 1500, 1506, 1516, 1647, 2982, 3003, 3013, 3020, 3024, 3028, 3034, 3037, 3040, 3063, 3072, 3080, 3082, 3092, 3096, 3102, 3506, 3592, 3834
Zero-point energy: 186.4 kcal/mol
Entropy at 298.15 K (vibrations below 60 cm^-1 counted as 60): 523.8 J/(mol K)
Rotational constants (GHz): 1.226, 0.255, 0.238

NC[C@H]1C[C@@H](C[C@@H](O)C(F)F)CCCO1, C10H19F2NO2

Frequencies (harmonic, cm-1): 19, 47, 72, 80, 95, 121, 142, 168, 179, 204, 243, 276, 296, 314, 343, 362, 388, 394, 427, 458, 476, 481, 544, 580, 587, 621, 775, 823, 838, 847, 864, 906, 918, 945, 1000, 1030, 1043, 1059, 1072, 1101, 1109, 1119, 1121, 1122, 1130, 1159, 1163, 1172, 1195, 1212, 1245, 1271, 1278, 1293, 1314, 1317, 1328, 1347, 1350, 1362, 1378, 1387, 1389, 1394, 1405, 1406, 1412, 1421, 1430, 1460, 1469, 1485, 1487, 1498, 1500, 1516, 1664, 2981, 2993, 3010, 3022, 3024, 3033, 3034, 3036, 3050, 3061, 3070, 3081, 3083, 3094, 3101, 3104, 3509, 3598, 3831
Zero-point energy: 186.1 kcal/mol
Entropy at 298.15 K (vibrations below 60 cm^-1 counted as 60): 529.5 J/(mol K)
Rotational constants (GHz): 1.037, 0.247, 0.224